Calculated enthalpies of homolysis (gas phase, 298.15 K, from a machine-learned potential, ±0.5 kcal/mol)

C#CCC=NCOC

bond	radicals formed	enthalpy of homolysis (kcal/mol)
C-N	C#CCC=[N] + [CH2]OC	75.1
C-O	C#CCC=N[CH2] + methoxy radical (C[O])	76.6
C-C	C#C[CH2] + [CH]=NCOC	78.9
C-H	C#CCC=N[CH]OC + hydrogen atom ([H])	79.3
C-H	C#C[CH]C=NCOC + hydrogen atom ([H])	81.5
C-O	C#CCC=NC[O] + methyl radical ([CH3])	82.6
C-H	C#CCC=NCO[CH2] + hydrogen atom ([H])	96.7
C-H	C#CC[C]=NCOC + hydrogen atom ([H])	99.0
C-C	[C]#C + [CH2]C=NCOC	113.1
C-H	[C]#CCC=NCOC + hydrogen atom ([H])	133.4

C#CCC=NCSC

bond	radicals formed	enthalpy of homolysis (kcal/mol)
C-S	C#CCC=N[CH2] + C[S]	61.6
C-N	C#CCC=[N] + [CH2]SC	68.2
C-S	C#CCC=NC[S] + methyl radical ([CH3])	74.6
C-C	C#C[CH2] + [CH]=NCSC	79.0
C-H	C#CCC=N[CH]SC + hydrogen atom ([H])	81.1
C-H	C#C[CH]C=NCSC + hydrogen atom ([H])	82.3
C-H	C#CCC=NCS[CH2] + hydrogen atom ([H])	94.7
C-H	C#CC[C]=NCSC + hydrogen atom ([H])	99.0
C-C	[C]#C + [CH2]C=NCSC	112.6
C-H	[C]#CCC=NCSC + hydrogen atom ([H])	133.5

C#CCC=NC[N+](=O)[O-]

bond	radicals formed	enthalpy of homolysis (kcal/mol)
C-N	C#CCC=N[CH2] + O=[N+][O-]	47.6
C-N	C#CCC=[N] + [CH2][N+](=O)[O-]	74.0
C-C	C#C[CH2] + [CH]=NC[N+](=O)[O-]	80.0
C-H	C#C[CH]C=NC[N+](=O)[O-] + hydrogen atom ([H])	81.1
C-H	C#CCC=N[CH][N+](=O)[O-] + hydrogen atom ([H])	86.8
C-H	C#CC[C]=NC[N+](=O)[O-] + hydrogen atom ([H])	99.7
C-C	[C]#C + [CH2]C=NC[N+](=O)[O-]	113.2
C-H	[C]#CCC=NC[N+](=O)[O-] + hydrogen atom ([H])	133.7